## Bonds broken and formed (calculated, isolated molecules, 298.15 K, bond dissociation enthalpies in kJ/mol, ±2 kJ/mol)

CC(C)(C)CC=CC(=O)CC(F)(F)F + BrBr → CC(C)(C)CBr + O=C(C=CBr)CC(F)(F)F: ΔH -10.7 kJ/mol
  broken: C-C in CC(C)(C)CC=CC(=O)CC(F)(F)F 431.2, Br-Br in BrBr 192.5
  formed: C-Br in CC(C)(C)CBr 302.6, C-Br in O=C(C=CBr)CC(F)(F)F 331.8

O=C(CS)Cc1ccccc1 + N → NCc1ccccc1 + O=CCS: ΔH 70.3 kJ/mol
  broken: C-C in O=C(CS)Cc1ccccc1 302.5, N-H in N 448.6
  formed: C-N in NCc1ccccc1 305.6, C-H in O=CCS 375.2

CC(C)(C)CCCCCC(N)=O + Cl → NC(=O)CCl + CCCCC(C)(C)C: ΔH 32.7 kJ/mol
  broken: C-C in CC(C)(C)CCCCCC(N)=O 361.3, Cl-H in Cl 431.1
  formed: C-Cl in NC(=O)CCl 335.7, C-H in CCCCC(C)(C)C 424.0

O=C(O)COc1cccc(F)c1 + F → FF + O=C(O)COc1ccccc1: ΔH 468.2 kJ/mol
  broken: F-C in O=C(O)COc1cccc(F)c1 529.1, F-H in F 570.3
  formed: F-F in FF 160.4, C-H in O=C(O)COc1ccccc1 470.8

COCC1CCOC1=O + CCl → COCC1C(=O)OCC1C + Cl: ΔH -41.1 kJ/mol
  broken: C-H in COCC1CCOC1=O 414.9, C-Cl in CCl 349.7
  formed: C-C in COCC1C(=O)OCC1C 374.6, H-Cl in Cl 431.1

CC(=O)NCC(C)Br + O → CC(Br)CNC(=O)O + C: ΔH -27.6 kJ/mol
  broken: C-C in CC(=O)NCC(C)Br 373.2, O-H in O 496.4
  formed: C-O in CC(Br)CNC(=O)O 459.2, C-H in C 438.0